Geometry (computed, gas phase, Å, at the energy minimum):

27
C11H14S2
H -2.5045 2.2921 1.5101
C -1.5151 2.7290 1.4610
C -0.3125 0.4045 4.1476
C -0.6880 -0.0654 -2.3964
H -1.4487 3.8038 1.3780
S 0.0454 -1.2267 -4.7533
H -1.3293 0.0176 4.2195
C 1.3638 -2.3104 -4.8151
H -1.4708 0.9939 -0.7666
H 0.3960 -1.1104 2.7884
C -0.4421 0.4816 1.6218
H -1.4723 0.1233 1.6721
S 0.3368 -0.2867 0.1581
H -1.4311 0.3979 -3.0338
C -0.7279 0.2793 -1.0959
C 0.3353 -0.0220 2.8381
H 0.2518 0.0249 4.9974
H 1.3585 0.3565 2.7808
C -0.4221 1.9682 1.5081
H 1.6531 -2.7642 -5.7474
C 1.2878 -1.7139 -2.5747
H -0.3624 1.4892 4.2292
C 0.2304 -0.9716 -3.0541
H 1.5958 -1.7165 -1.5417
H 2.7789 -3.1190 -3.4018
C 1.9310 -2.4767 -3.5829
H 0.5622 2.4219 1.4537
SMILES: C=C[C@H](CC)S/C=C\c1cccs1

29
C12H15NS
H 1.7268 -2.0649 -1.0140
H 2.6476 -3.8344 0.3141
H -2.4138 1.5256 -1.4499
H -2.9848 1.8411 0.9028
S 0.3142 0.2677 -1.8828
C -0.2608 1.8900 -1.2635
C 0.0147 -2.5145 1.9523
H 2.5766 -5.2857 2.3126
H -1.2110 2.1854 1.2965
C 1.8926 -3.6735 1.0720
H -0.6631 -3.2822 3.8336
C -1.6465 1.7754 -0.7241
H -0.8508 2.5241 -3.2254
H 0.4244 2.2044 -0.4739
C -0.1676 2.8589 -2.4414
N 0.9609 -4.3587 3.1788
C 0.9591 -2.6462 0.9293
C 0.2755 -0.6741 -0.4203
H -0.7578 -1.7598 1.9108
H -0.4290 -0.3358 0.3306
C -0.4935 4.2889 -2.0345
C -1.9653 1.9398 0.5597
C 1.8538 -4.4884 2.1960
C 0.0622 -3.3775 3.0355
H 0.8404 2.8084 -2.8561
H -0.3960 4.9607 -2.8854
H 0.1847 4.6341 -1.2540
H -1.5101 4.3695 -1.6528
C 1.0167 -1.7784 -0.2465
SMILES: C=C[C@H](CC)S/C=C/c1ccncc1

29
C12H15NS
H -3.5718 -1.6398 2.5856
H 2.3348 -0.2928 0.2872
C -0.3897 0.1854 1.0292
C 2.6018 0.3788 -1.7445
C -3.6627 -1.5389 1.5126
H -2.2350 -0.1716 -1.2249
N -4.9206 -2.0460 -0.4702
H 4.4355 1.4201 -1.2361
C 2.1573 1.8297 0.2553
H 2.2058 1.1700 -2.3851
H 2.3084 -0.5707 -2.1949
C 4.1190 0.4715 -1.6668
H -1.7060 -0.1554 2.5783
C -4.0111 -1.3520 -1.1578
C 2.6914 2.0176 1.4618
H 0.3287 0.5976 1.7273
H 1.8353 2.6798 -0.3374
H -4.1773 -1.2808 -2.2250
C -2.6996 -0.8283 0.7882
C -1.5747 -0.2368 1.5059
C -4.7305 -2.1237 0.8510
C -2.9030 -0.7342 -0.5912
C 1.9485 0.4914 -0.3669
H -5.4737 -2.6820 1.4055
H 3.0153 1.1808 2.0673
H 2.8240 3.0091 1.8697
H 4.5603 0.3834 -2.6580
S 0.1663 0.1663 -0.6199
H 4.5234 -0.3285 -1.0463
SMILES: C=C[C@H](CC)S/C=C\c1ccncc1

24
C8H14OS
H -2.3780 1.1502 0.9160
H 0.6764 0.8389 0.7193
C -0.1957 -1.6601 -0.2038
H 1.0349 3.8356 -1.3548
S -0.5352 -0.1798 -1.0793
C -1.1848 0.4974 2.5170
H 0.1845 -4.7965 -0.6349
H -0.1949 0.2466 2.8758
H 0.2434 -3.9876 0.9331
O 0.9104 2.2090 -2.5148
H -2.0053 0.4078 3.2141
H -0.2709 3.1605 0.4818
H 1.7242 -4.2476 0.0009
C -1.3796 0.9087 1.2645
C -0.2586 2.4556 -0.3535
H 1.8672 2.4342 -0.6865
C 0.4748 -2.6782 -0.7474
C 0.9619 2.7589 -1.2124
H 0.8929 -2.5602 -1.7410
H -0.6297 -1.7341 0.7877
C 0.6656 -3.9970 -0.0703
C -0.2888 1.0530 0.2553
H -1.1649 2.6318 -0.9379
H 0.8502 1.2527 -2.4290
SMILES: C=C[C@H](CCO)S/C=C/C

29
C10H16O2S
H -0.6607 0.4103 3.0033
S -1.2976 1.4208 -1.0304
O -0.2646 -0.9841 1.5230
H 5.2570 0.0302 -0.2856
H -2.0836 -0.7132 -0.3239
C 3.2149 -0.5047 -0.0405
H -4.2773 -1.3867 -1.0317
C 0.1132 0.4011 -1.2234
H -2.4853 1.4798 1.7601
H 3.3116 0.4750 -1.9390
H -0.0850 1.0768 1.4706
C -4.6119 -0.3693 -0.8776
C -2.1467 0.4833 1.4658
C -2.3593 0.3019 -0.0384
H 4.9902 -1.3734 0.7741
C 4.6685 -0.8758 -0.1346
H 0.6892 -0.9270 1.3950
C 1.3644 0.8440 -1.0977
H -0.0846 -0.6297 -1.4979
H -2.7832 -0.2437 1.9770
H -5.6410 -0.1411 -1.1130
H 2.2750 -0.9313 -1.8707
C 2.5586 -0.0251 -1.3266
C -3.7836 0.5639 -0.4134
H -4.1429 1.5771 -0.2624
H 4.8392 -1.5156 -1.0003
H 1.5412 1.8638 -0.7760
C -0.7128 0.3013 1.9160
O 2.5971 -0.6085 0.9980
SMILES: C=C[C@H](CCO)S/C=C/CC(C)=O